Computed bond lengths and angles of CCOc1c[nH]c(CC(=O)[C@@H]2NC[C@@H](C(F)F)C[C@H]2S)c1 (isolated molecules, atoms numbered as in the SMILES, hydrogens last):

| bond | length (Å) |
| --- | --- |
| C1-C2 | 1.507 |
| C2-O3 | 1.419 |
| O3-C4 | 1.355 |
| C4:C5 | 1.377 |
| C5:N6 | 1.380 |
| N6:C7 | 1.362 |
| C7-C8 | 1.496 |
| C8-C9 | 1.518 |
| C9=O10 | 1.212 |
| C9-C11 | 1.523 |
| C11-N12 | 1.462 |
| N12-C13 | 1.454 |
| C13-C14 | 1.523 |
| C14-C15 | 1.506 |
| C15-F16 | 1.359 |
| C15-F17 | 1.361 |
| C14-C18 | 1.527 |
| C18-C19 | 1.526 |
| C19-S20 | 1.818 |
| C7:C21 | 1.377 |
| C21:C4 | 1.421 |
| C19-C11 | 1.522 |
| C1-H22 | 1.089 |
| C1-H23 | 1.088 |
| C1-H24 | 1.088 |
| C2-H25 | 1.095 |
| C2-H26 | 1.095 |
| C5-H27 | 1.073 |
| N6-H28 | 1.004 |
| C8-H29 | 1.090 |
| C8-H30 | 1.088 |
| C11-H31 | 1.103 |
| N12-H32 | 1.013 |
| C13-H33 | 1.088 |
| C13-H34 | 1.103 |
| C14-H35 | 1.092 |
| C15-H36 | 1.091 |
| C18-H37 | 1.097 |
| C18-H38 | 1.089 |
| C19-H39 | 1.089 |
| S20-H40 | 1.337 |
| C21-H41 | 1.076 |

| angle | value (degrees) |
| --- | --- |
| C1-C2-O3 | 107.9 |
| C2-O3-C4 | 114.3 |
| O3-C4-C5 | 129.2 |
| O3-C4-C21 | 122.6 |
| C5-C4-C21 | 108.2 |
| C4-C5-N6 | 106.7 |
| C5-N6-C7 | 110.2 |
| N6-C7-C8 | 121.0 |
| N6-C7-C21 | 108.2 |
| C8-C7-C21 | 130.8 |
| C7-C8-C9 | 108.8 |
| C8-C9-O10 | 120.4 |
| C8-C9-C11 | 117.3 |
| O10-C9-C11 | 122.2 |